One bond to hydrogen stretched or pressed: calculated positions (nm) and forces (kJ/mol/nm, ±9); atoms in the order of the SMILES, hydrogens last

molecule	bond	relaxed length (nm)	length (nm)	force on H, away from its neighbour (kJ/mol/nm)	energy above the relaxed shape (kJ/mol)
CC[C@@H]1C=C(C2CCC2)C1	C9–H23	0.1091	0.1418	-4247	94.5
ClC/C=C\C=C\Oc1ccccc1	C10–H21	0.1080	0.1187	-2673	15.8
Clc1ccc([C@@H]2[C@H]3[C@@H](Cl)[C@@H]23)cc1	C8–H17	0.1080	0.1297	-4019	53.5
CP(C)/C=C\[C@@H](C=O)C(=O)O	C1–H12	0.1088	0.1415	-4445	97.9
Nc1ccc(CC(=O)/N=C\C2CCC2)cc1	C10–H23	0.1092	0.1201	-2520	15.3
CC(C)(C)/C=C/C=C/Br	C8–H22	0.1079	0.0993	3793	15.1

# CC[C@@H]1C=C(C2CCC2)C1

26
positions, forces
C 0.3359 0.0889 -0.1630 44 -5 -2
C 0.2852 -0.0026 -0.0524 -11 -17 12
C 0.1763 0.0628 0.0306 0 2 -4
C 0.1041 -0.0242 0.1314 16 -10 29
C -0.0157 -0.0125 0.0719 16 3 -18
C -0.1516 -0.0637 0.0985 27 252 -268
C -0.2261 -0.1400 -0.0142 9 8 -13
C -0.3568 -0.0725 0.0323 74 207 -260
C -0.2703 0.0362 0.0992 639 2469 -2220
C 0.0369 0.0768 -0.0393 -12 9 6
H 0.3803 0.1792 -0.1211 -6 5 -1
H 0.4115 0.0398 -0.2242 -13 4 13
H 0.2544 0.1195 -0.2286 -15 3 -8
H 0.3679 -0.0315 0.0128 -1 2 -7
H 0.2453 -0.0950 -0.0952 2 -1 -4
H 0.2122 0.1576 0.0715 0 -3 0
H 0.1380 -0.0769 0.2197 -2 3 -4
H -0.1522 -0.1229 0.1902 -41 30 61
H -0.2201 -0.2486 -0.0142 -10 -10 18
H -0.1953 -0.1023 -0.1118 -6 1 21
H -0.4281 -0.0415 -0.0438 5 -31 33
H -0.4082 -0.1332 0.1067 -2 25 75
H -0.2448 0.1430 0.0095 -763 -3186 2703
H -0.3019 0.0767 0.1950 38 263 -157
H 0.0334 0.0337 -0.1395 -1 -1 -6
H -0.0039 0.1779 -0.0425 9 -25 5

# ClC/C=C\C=C\Oc1ccccc1

24
positions, forces
Cl 0.3689 0.3167 -0.2887 1 4 -2
C 0.2251 0.2263 -0.3489 -4 -5 8
C 0.2400 0.0810 -0.3225 -6 -24 22
C 0.1675 0.0104 -0.2341 15 15 -17
C 0.0637 0.0615 -0.1471 -5 3 7
C -0.0026 -0.0194 -0.0638 28 -36 -14
O -0.1058 0.0270 0.0118 -19 8 31
C -0.1322 -0.0386 0.1297 -20 -5 24
C -0.0336 -0.1030 0.2033 95 -50 44
C -0.0682 -0.1648 0.3233 1772 -1132 1301
C -0.1990 -0.1612 0.3695 42 -79 100
C -0.2963 -0.0949 0.2951 -6 7 8
C -0.2636 -0.0336 0.1752 -16 32 -62
H 0.2200 0.2474 -0.4552 3 7 -9
H 0.1389 0.2698 -0.2997 -1 2 -6
H 0.3169 0.0302 -0.3791 -1 0 -1
H 0.1885 -0.0956 -0.2254 -2 2 -2
H 0.0378 0.1665 -0.1476 0 5 -4
H 0.0180 -0.1256 -0.0555 -7 16 -3
H 0.0690 -0.1031 0.1692 -8 6 -3
H 0.0159 -0.2197 0.3866 -1895 1234 -1426
H -0.2251 -0.2091 0.4627 -2 13 -14
H -0.3984 -0.0912 0.3306 16 -6 -3
H -0.3376 0.0180 0.1156 20 -16 23

# Clc1ccc([C@@H]2[C@H]3[C@@H](Cl)[C@@H]23)cc1

20
positions, forces
Cl 0.4331 0.1551 0.1304 -2 0 1
C 0.2825 0.0902 0.0749 -4 -15 3
C 0.2256 -0.0172 0.1420 4 5 -16
C 0.1045 -0.0685 0.0970 -6 -19 32
C 0.0400 -0.0137 -0.0137 -3 24 1
C -0.0892 -0.0705 -0.0623 -44 -51 -25
C -0.2062 0.0215 -0.0773 -107 119 -27
C -0.3149 -0.0763 -0.0612 -3295 1116 1110
Cl -0.3419 -0.2073 -0.1800 -34 106 98
C -0.2031 -0.0804 0.0344 -116 -12 102
C 0.0996 0.0937 -0.0797 -6 23 -11
C 0.2206 0.1463 -0.0359 -10 -21 2
H 0.2754 -0.0596 0.2279 0 3 1
H 0.0597 -0.1523 0.1488 9 13 -9
H -0.0803 -0.1504 -0.1354 3 2 2
H -0.2094 0.1288 -0.0720 3 2 -6
H -0.4296 -0.0331 -0.0188 3591 -1289 -1265
H -0.2035 -0.0652 0.1408 7 -10 2
H 0.0510 0.1369 -0.1661 10 -7 15
H 0.2667 0.2296 -0.0868 3 11 -7

# CP(C)/C=C\[C@@H](C=O)C(=O)O

22
positions, forces
C 0.0917 -0.1991 0.1000 134 -1015 -3542
P 0.0515 -0.0202 0.1046 17 -81 -227
C 0.0235 0.0019 0.2845 -7 -54 18
C -0.1209 -0.0278 0.0478 1 -2 48
C -0.1581 0.0181 -0.0720 -17 23 -31
C -0.0637 0.0862 -0.1672 -33 -1 -6
C 0.0038 0.2083 -0.1061 7 -4 -5
O 0.0934 0.2685 -0.1610 3 8 -3
C 0.0364 -0.0111 -0.2321 29 54 -9
O 0.0219 -0.1300 -0.2280 -17 -20 -56
O 0.1371 0.0458 -0.2982 -16 -28 10
H 0.0967 -0.2412 -0.0350 -167 1322 4241
H 0.1893 -0.2146 0.1458 49 -85 -221
H 0.0173 -0.2581 0.1537 -22 -107 -226
H -0.0167 0.1013 0.3038 4 3 -21
H 0.1185 -0.0069 0.3368 16 -1 14
H -0.0456 -0.0727 0.3240 -8 -4 9
H -0.1954 -0.0756 0.1110 8 -1 -8
H -0.2606 0.0064 -0.1047 10 -3 -1
H -0.1208 0.1267 -0.2516 8 -6 8
H -0.0380 0.2435 -0.0109 -2 -5 2
H 0.1399 0.1410 -0.2764 1 7 8

# Nc1ccc(CC(=O)/N=C\C2CCC2)cc1

32
positions, forces
N -0.3282 0.0535 -0.1926 44 0 -16
C -0.2148 0.1065 -0.1305 3 5 8
C -0.2180 0.1438 0.0039 -24 -21 -21
C -0.1030 0.1893 0.0671 15 2 6
C 0.0178 0.1997 -0.0015 -10 10 19
C 0.1440 0.2451 0.0674 8 18 -6
C 0.2310 0.1256 0.1013 3 33 -27
O 0.3351 0.1010 0.0449 6 -9 -4
N 0.1831 0.0501 0.2091 -113 -245 75
C 0.1296 -0.0640 0.1913 -589 -915 1952
C 0.1048 -0.1348 0.0630 -50 -109 87
C 0.1548 -0.2813 0.0527 -6 7 9
C 0.0247 -0.3156 -0.0230 -6 -30 -3
C -0.0384 -0.1888 0.0381 7 -8 29
C 0.0204 0.1622 -0.1358 18 1 -8
C -0.0938 0.1161 -0.1997 -25 -19 -16
H -0.3292 0.0642 -0.2927 -3 -1 6
H -0.4152 0.0836 -0.1521 -24 8 15
H -0.3108 0.1364 0.0592 6 4 0
H -0.1075 0.2174 0.1715 3 -2 -7
H 0.2024 0.3105 0.0029 -5 -10 11
H 0.1193 0.2980 0.1595 2 -4 -8
H 0.0944 -0.1223 0.2902 730 1205 -2089
H 0.1396 -0.0762 -0.0219 10 18 20
H 0.2502 -0.2975 0.0034 2 2 -3
H 0.1568 -0.3282 0.1512 -7 15 -11
H -0.0226 -0.4113 -0.0020 8 22 -7
H 0.0378 -0.3051 -0.1305 2 -1 -9
H -0.1041 -0.1278 -0.0232 -10 10 -17
H -0.0879 -0.2111 0.1328 11 8 -2
H 0.1133 0.1689 -0.1911 -8 2 4
H -0.0894 0.0871 -0.3040 -2 6 12

# CC(C)(C)/C=C/C=C/Br

22
positions, forces
C -0.0749 -0.1532 0.1567 -16 3 -24
C -0.0612 -0.0964 0.0150 3 -11 26
C -0.0390 -0.2121 -0.0829 14 -4 -10
C -0.1888 -0.0220 -0.0224 -10 18 -7
C 0.0601 -0.0076 0.0112 3 -27 0
C 0.0641 0.1224 -0.0207 16 50 -12
C 0.1876 0.1990 -0.0215 89 -14 19
C 0.1915 0.3286 -0.0535 2923 -2066 951
Br 0.3512 0.4275 -0.0546 26 9 2
H 0.0150 -0.2079 0.1854 1 -1 5
H -0.1596 -0.2219 0.1617 14 3 4
H -0.0908 -0.0734 0.2291 -3 2 3
H -0.1232 -0.2815 -0.0794 -2 1 4
H 0.0515 -0.2675 -0.0577 -5 1 -2
H -0.0289 -0.1752 -0.1850 -7 0 -2
H -0.2739 -0.0900 -0.0178 4 -8 -4
H -0.2082 0.0605 0.0462 4 0 2
H -0.1832 0.0181 -0.1237 1 -7 9
H 0.1537 -0.0566 0.0374 -10 -1 0
H -0.0266 0.1752 -0.0475 -9 -3 0
H 0.2792 0.1477 0.0049 -8 -18 4
H 0.1115 0.3818 -0.0786 -3026 2073 -968